Calculated reaction enthalpies from bond strengths (gas phase, 298.15 K, bond dissociation enthalpies in kcal/mol, from a machine-learned potential, ±0.5 kcal/mol)

CN(C)CCCOP(=O)(O)O + hydrogen sulfide, S -> CN(C)CCCS + phosphoric acid, O=P(O)(O)O; broken C-O in CN(C)CCCOP(=O)(O)O 101.9, S-H in hydrogen sulfide, S 90.9; formed C-S in CN(C)CCCS 75.7, O-H in phosphoric acid, O=P(O)(O)O 114.7; ΔH 192.8 - 190.4 = 2.4 kcal/mol